**Computed electron affinities of radicals (gas phase, 298.15 K, from a machine-learned potential, ±1.9 kJ/mol)**

radical: anion; electron affinity (kJ/mol)
[O]N=Cc1nnco1: [O-]N=Cc1nnco1; 238.5
[O]N=Cc1nnon1: [O-]N=Cc1nnon1; 248.1
[O]N=Cc1nncs1: [O-]N=Cc1nncs1; 257.8
[O]N=Cc1nnoc1C(F)F: [O-]N=Cc1nnoc1C(F)F; 272.1
[O]N=Cc1nnn[nH]1: [O-]N=Cc1nnn[nH]1; 291.7
[O]c1snnc1C=NO: [O-]c1snnc1C=NO; 322.3
ON=CC1=NN=N[N]1: ON=Cc1nnn[n-]1; 432.9